# Conformers, computed (isolated molecules, atoms numbered as in the SMILES, hydrogens last, from a machine-learned potential, ±0.4 kJ/mol)

## CO[C@](O)(CN)COC(C)=O

conformer: shape, relative energy (kJ/mol)
- 1: C1-O2-C3-O4 -54°; O2-C3-O4-H15 -81°; O2-C3-C5-N6 70°; C3-C5-N6-H18 -76°; O2-C3-C7-O8 171°; hydrogen bond O4-H···N6 2.08 Å, 0.0
- 2: C1-O2-C3-O4 60°; O2-C3-O4-H15 -154°; O2-C3-C5-N6 172°; C3-C5-N6-H18 85°; O2-C3-C7-O8 62°; hydrogen bond O4-H···N6 2.08 Å; hydrogen bond N6-H···O11 2.18 Å, 0.3
- 3: C1-O2-C3-O4 54°; O2-C3-O4-H15 77°; O2-C3-C5-N6 -52°; C3-C5-N6-H18 58°; O2-C3-C7-O8 -30°; hydrogen bond O4-H···O11 1.84 Å, 2.6
- 4: C1-O2-C3-O4 72°; O2-C3-O4-H15 57°; O2-C3-C5-N6 -52°; C3-C5-N6-H18 164°; O2-C3-C7-O8 -171°; hydrogen bond N6-H···O11 2.19 Å, 10.6
- 5: C1-O2-C3-O4 -63°; O2-C3-O4-H15 -62°; O2-C3-C5-N6 61°; C3-C5-N6-H18 -49°; O2-C3-C7-O8 56°, 12.5

## C=C(C)[C@@H]1C=C[C@H](P(C)C)C=C1

- 1: C1-C2-C4-C5 -117°; C6-C7-P8-C9 -46°, 0.0
- 2: C1-C2-C4-C5 -118°; C6-C7-P8-C9 168°, 0.4
- 3: C1-C2-C4-C5 12°; C6-C7-P8-C9 -77°, 1.9
- 4: C1-C2-C4-C5 15°; C6-C7-P8-C9 53°, 2.0
- 5: C1-C2-C4-C5 62°; C6-C7-P8-C9 68°, 9.5

## C=C(C)[C@@H]1C=C[C@@H](P(C)C)C=C1

- 1: C1-C2-C4-C5 -118°; C6-C7-P8-C9 53°, 0.0
- 2: C1-C2-C4-C5 99°; C6-C7-P8-C9 -50°, 4.5
- 3: C1-C2-C4-C5 -118°; C6-C7-P8-C9 -168°, 4.6
- 4: C1-C2-C4-C5 59°; C6-C7-P8-C9 -168°, 12.8

## C=C(C)[C@H](C#N)CN

- 1: C1-C2-C4-C5 -132°; C2-C4-C7-N8 -65°; C4-C7-N8-H17 66°, 0.0
- 2: C1-C2-C4-C5 -127°; C2-C4-C7-N8 -179°; C4-C7-N8-H17 59°, 0.0
- 3: C1-C2-C4-C5 14°; C2-C4-C7-N8 -174°; C4-C7-N8-H17 -69°, 0.4
- 4: C1-C2-C4-C5 18°; C2-C4-C7-N8 62°; C4-C7-N8-H17 174°, 4.8
- 5: C1-C2-C4-C5 105°; C2-C4-C7-N8 -67°; C4-C7-N8-H17 71°, 5.1

## CN[C@]1(F)C[C@H](N)CCC[C@H]1C=O

- 1: C1-N2-C3-F4 51°; C5-C6-N7-H21 -178°; C10-C11-C12-O13 -155°; hydrogen bond N2-H···O13 2.23 Å, 0.0
- 2: C1-N2-C3-F4 60°; C5-C6-N7-H21 -66°; C10-C11-C12-O13 101°; hydrogen bond N2-H···O13 2.01 Å, 8.8
- 3: C1-N2-C3-F4 -50°; C5-C6-N7-H21 -64°; C10-C11-C12-O13 -41°, 10.6
- 4: C1-N2-C3-F4 75°; C5-C6-N7-H21 -180°; C10-C11-C12-O13 -113°, 11.0
- 5: C1-N2-C3-F4 -45°; C5-C6-N7-H21 65°; C10-C11-C12-O13 104°, 15.2

## CN[C@]1(F)C[C@H](N)CCC[C@@H]1C=O

- 1: C1-N2-C3-F4 63°; C5-C6-N7-H21 64°; C10-C11-C12-O13 1°, 0.0
- 2: C1-N2-C3-F4 -55°; C5-C6-N7-H21 -176°; C10-C11-C12-O13 106°, 2.0
- 3: C1-N2-C3-F4 65°; C5-C6-N7-H21 -61°; C10-C11-C12-O13 -123°; hydrogen bond N2-H···O13 2.01 Å, 3.0
- 4: C1-N2-C3-F4 59°; C5-C6-N7-H21 -69°; C10-C11-C12-O13 10°, 8.1
- 5: C1-N2-C3-F4 -60°; C5-C6-N7-H21 55°; C10-C11-C12-O13 102°, 9.4